Interaction energies (calculated, gas phase, molecules kept rigid in the shapes that they have in contact, zero with the same shapes far apart, ±0.4 kJ/mol)

C#CCC#N and CO (methanol), C···O

distance (Å): interaction energy (kJ/mol)
2.62: -12
2.82: -20
3.02: -22
3.22: -21
3.42: -19
3.72: -15
4.02: -11
4.52: -7
5.02: -5
6.02: -2
7.02: -1
9.02: -1

C=CCOC=C and c1ccccc1 (benzene), C···C

3.09: -8
3.29: -15
3.49: -17
3.69: -16
3.89: -14
4.19: -11
4.49: -8
4.99: -4
5.49: -3
6.49: -1
7.49: 0
9.49: 0

NCCN and C1CCOC1 (tetrahydrofuran), H···O

1.85: -9
2.05: -17
2.25: -19
2.45: -18
2.65: -16
2.95: -12
3.25: -9
3.75: -6
4.25: -3
5.25: -1
6.25: -1
8.25: 0